Isomers of C10H11ClO2, computed (isolated molecules, 298.15 K, machine-learned potential, ±2 kJ/mol)

isomer: relative enthalpy (kJ/mol)
- COC[C@@H](C=O)c1ccc(Cl)cc1: 158
- CC[C@@H](C(=O)O)c1ccc(Cl)cc1: 3
- O=C(O)[C@@H](CCCl)c1ccccc1: 3
- COC(=O)CCc1ccc(Cl)cc1: 45
- O=C[C@@H](CCO)c1ccc(Cl)cc1: 112
- Cc1ccc([C@@H](CCl)C(=O)O)cc1: 0